Reaction energies, calculated (gas phase, 298.15 K, machine-learned potential, ±0.05 eV)

| reaction | heat of reaction (eV) | Gibbs energy of reaction (eV) |
| --- | --- | --- |
| CCN(CC#C[Si](C)(C)C)C1C(CCO)CCCNC1P(C)C → CCN(CC#C[Si](C)(C)C)C1C(CC=O)CCCNC1P(C)C + [H][H] | 0.818 | 0.472 |
| CCN(CC#C[Si](C)(C)C)C1C(CCO)CCCNC1P(C)C + C → CC#C[Si](C)(C)C + CCN(C)C1C(CCO)CCCNC1P(C)C | 0.212 | 0.066 |
| CCN(CC#C[Si](C)(C)C)C1C(CCO)CCCNC1P(C)C + [H][H] → CCN(CC=C[Si](C)(C)C)C1C(CCO)CCCNC1P(C)C | -1.225 | -0.833 |
| CCN(CC#C[Si](C)(C)C)C1C(CCO)CCCNC1P(C)C + ClCl → CP(C)C1NCCCC(CCO)C1N(CC#C[Si](C)(C)C)CCCl + Cl | -0.905 | -0.810 |
| CCN(CC#C[Si](C)(C)C)C1C(CCO)CCCNC1P(C)C + ClCl → CCN(CC#C[Si](C)(C)C)C1C(CCO)CCCNC1P(C)CCl + Cl | -0.686 | -0.647 |
| CCN(CC#C[Si](C)(C)C)C1C(CCO)CCCNC1P(C)C → C=CC1CCCNC(P(C)C)C1N(CC)CC#C[Si](C)(C)C + O | 0.449 | -0.033 |
| CCN(CC#C[Si](C)(C)C)C1C(CCO)CCCNC1P(C)C + C → CCC1CCCNC(P(C)C)C1N(CC)CC#C[Si](C)(C)C + CO | 0.470 | 0.397 |
| CCN(CC(CC=NO)C(C)(C)C)c1ccccc1 + C → CCC=NO + CCN(CCC(C)(C)C)c1ccccc1 | 0.066 | -0.092 |
| CCN(CC(CC=NO)C(C)(C)C)c1ccccc1 + ClCl → CCN(CC(C(Cl)C=NO)C(C)(C)C)c1ccccc1 + Cl | -1.180 | -1.128 |
| CCN(CC(CC=NO)C(C)(C)C)c1ccccc1 + O[N+](=O)[O-] → CCN(CC(CC=NO)C(C)(C)C)c1ccc([N+](=O)[O-])cc1 + O | -1.439 | -1.334 |
| CCN(CC(CC=NO)C(C)(C)C)c1ccccc1 + ClCl → CCN(CC(CC=NO)C(C)(C)C)c1cccc(Cl)c1 + Cl | -1.275 | -1.242 |
| CCN(CC(CC=NO)C(C)(C)C)c1ccccc1 + O[N+](=O)[O-] → CCN(CC(CC=NO)C(C)(C)C)c1ccccc1[N+](=O)[O-] + O | -1.191 | -1.079 |
| CCN(CC(CC=NO)C(C)(C)C)c1ccccc1 + [H][H] → CCN(CC(CCNO)C(C)(C)C)c1ccccc1 | -0.542 | -0.109 |
| CCN(CC(CC=NO)C(C)(C)C)c1ccccc1 + ClCl → CCN(CC(CC=NO)C(C)(C)C)c1ccccc1Cl + Cl | -1.223 | -1.187 |
| CCN(CC(CC=NO)C(C)(C)C)c1ccccc1 + ClCl → CCN(CC(Cl)(CC=NO)C(C)(C)C)c1ccccc1 + Cl | -1.280 | -1.186 |
| CCN(CNc1ncn[nH]1)COC(C)=O + ClCl → CC(=O)OCN(CCCl)CNc1ncn[nH]1 + Cl | -1.181 | -1.143 |
| CCN(CNc1ncn[nH]1)COC(C)=O + O → CC(=O)O + CCN(CO)CNc1ncn[nH]1 | 0.215 | 0.128 |
| CCN(CNc1ncn[nH]1)COC(C)=O + C → CC + CC(=O)OCN(C)CNc1ncn[nH]1 | 0.180 | 0.141 |
| CCN(CNc1ncn[nH]1)COC(C)=O + ClCl → CCN(COC(C)=O)C(Cl)Nc1ncn[nH]1 + Cl | -1.414 | -1.360 |
| CCN(CNc1ncn[nH]1)COC(C)=O + ClCl → CCN(CNc1nc(Cl)n[nH]1)COC(C)=O + Cl | -1.122 | -1.089 |
| CCN(CNc1ncn[nH]1)COC(C)=O + O[N+](=O)[O-] → CCN(CNc1nc([N+](=O)[O-])n[nH]1)COC(C)=O + O | -1.007 | -0.931 |